**Conformers, calculated (gas phase, atoms numbered as in the SMILES, hydrogens last, ±0.1 kcal/mol)**

**C=C[C@H](N/C=C/C(=O)OC)C1CC1**

conformer	shape	relative energy (kcal/mol)
1	C1-C2-C3-N4 5°; C2-C3-N4-C5 80°; C3-N4-C5-C6 -12°; C5-C6-C7-O8 1°; C6-C7-O9-C10 -180°	0.00
2	C1-C2-C3-N4 12°; C2-C3-N4-C5 78°; C3-N4-C5-C6 -6°; C5-C6-C7-O8 -180°; C6-C7-O9-C10 180°	1.49
3	C1-C2-C3-N4 -18°; C2-C3-N4-C5 143°; C3-N4-C5-C6 6°; C5-C6-C7-O8 0°; C6-C7-O9-C10 180°	1.62
4	C1-C2-C3-N4 -10°; C2-C3-N4-C5 160°; C3-N4-C5-C6 -12°; C5-C6-C7-O8 -1°; C6-C7-O9-C10 180°	2.17
5	C1-C2-C3-N4 132°; C2-C3-N4-C5 -58°; C3-N4-C5-C6 -157°; C5-C6-C7-O8 -1°; C6-C7-O9-C10 180°	2.27

**C=C[C@H](N/C=C\C(=O)OC)C1CC1**

conformer	shape	relative energy (kcal/mol)
1	C1-C2-C3-N4 -122°; C2-C3-N4-C5 52°; C3-N4-C5-C6 167°; C5-C6-C7-O8 0°; C6-C7-O9-C10 -180°; hydrogen bond N4-H···O8 1.98 Å	0.00
2	C1-C2-C3-N4 9°; C2-C3-N4-C5 77°; C3-N4-C5-C6 -165°; C5-C6-C7-O8 0°; C6-C7-O9-C10 180°; hydrogen bond N4-H···O8 1.98 Å	0.29
3	C1-C2-C3-N4 9°; C2-C3-N4-C5 76°; C3-N4-C5-C6 -167°; C5-C6-C7-O8 0°; C6-C7-O9-C10 180°; hydrogen bond N4-H···O8 1.97 Å	0.30
4	C1-C2-C3-N4 -123°; C2-C3-N4-C5 73°; C3-N4-C5-C6 -168°; C5-C6-C7-O8 -1°; C6-C7-O9-C10 180°; hydrogen bond N4-H···O8 1.98 Å	0.96
5	C1-C2-C3-N4 -121°; C2-C3-N4-C5 90°; C3-N4-C5-C6 -167°; C5-C6-C7-O8 -1°; C6-C7-O9-C10 -180°; hydrogen bond N4-H···O8 1.94 Å	1.11

**C=C[C@H](N/C=C\C(=O)OC)NC(C)=O**

conformer	shape	relative energy (kcal/mol)
1	C1-C2-C3-N4 -135°; C2-C3-N4-C5 162°; C3-N4-C5-C6 176°; C5-C6-C7-O8 -1°; C6-C7-O9-C10 -180°; hydrogen bond N4-H···O8 1.96 Å	0.00
2	C1-C2-C3-N4 -130°; C2-C3-N4-C5 42°; C3-N4-C5-C6 163°; C5-C6-C7-O8 1°; C6-C7-O9-C10 180°; hydrogen bond N4-H···O8 1.96 Å	0.57
3	C1-C2-C3-N4 2°; C2-C3-N4-C5 -81°; C3-N4-C5-C6 163°; C5-C6-C7-O8 0°; C6-C7-O9-C10 180°; hydrogen bond N4-H···O8 1.94 Å	1.45
4	C1-C2-C3-N4 142°; C2-C3-N4-C5 -55°; C3-N4-C5-C6 -161°; C5-C6-C7-O8 -1°; C6-C7-O9-C10 -179°; hydrogen bond N4-H···O8 1.94 Å	2.10
5	C1-C2-C3-N4 11°; C2-C3-N4-C5 -153°; C3-N4-C5-C6 -165°; C5-C6-C7-O8 -1°; C6-C7-O9-C10 -180°; hydrogen bond N4-H···O8 1.93 Å	2.33